**Computed bond lengths and angles (isolated molecules, atoms numbered as in the SMILES, hydrogens last)**

CS[C@@H]1C[C@H](S)[C@@H](NC(=O)N[C@@H]2NCCc3ccccc32)[C@@H]1N:

bond: length (Å)
C1-S2: 1.803
S2-C3: 1.811
C3-C4: 1.550
C4-C5: 1.528
C5-S6: 1.811
C5-C7: 1.527
C7-N8: 1.450
N8-C9: 1.377
C9=O10: 1.224
C9-N11: 1.366
N11-C12: 1.472
C12-N13: 1.441
N13-C14: 1.456
C14-C15: 1.518
C15-C16: 1.507
C16:C17: 1.397
C17:C18: 1.387
C18:C19: 1.393
C19:C20: 1.387
C20:C21: 1.396
C7-C22: 1.536
C22-N23: 1.448
C22-C3: 1.549
C21-C12: 1.509
C21:C16: 1.396

angle: value (degrees)
C1-S2-C3: 100.5
S2-C3-C4: 107.9
S2-C3-C22: 115.3
C4-C3-C22: 105.4
C3-C4-C5: 105.8
C4-C5-S6: 115.5
C4-C5-C7: 101.8
S6-C5-C7: 110.4
C5-C7-N8: 117.5
C5-C7-C22: 102.2
N8-C7-C22: 114.4
C7-N8-C9: 121.5
N8-C9-O10: 123.1
N8-C9-N11: 115.0

CS[C@@H]1C[C@H](S)[C@@H](NC(=O)N[C@H]2NCCc3ccccc32)[C@@H]1N:

bond: length (Å)
C1-S2: 1.805
S2-C3: 1.806
C3-C4: 1.527
C4-C5: 1.522
C5-S6: 1.808
C5-C7: 1.530
C7-N8: 1.451
N8-C9: 1.377
C9=O10: 1.222
C9-N11: 1.376
N11-C12: 1.473
C12-N13: 1.444
N13-C14: 1.457
C14-C15: 1.517
C15-C16: 1.506
C16:C17: 1.397
C17:C18: 1.387
C18:C19: 1.394
C19:C20: 1.386
C20:C21: 1.397
C7-C22: 1.549
C22-N23: 1.455
C22-C3: 1.552
C21-C12: 1.513
C21:C16: 1.395

angle: value (degrees)
C1-S2-C3: 102.9
S2-C3-C4: 116.7
S2-C3-C22: 117.2
C4-C3-C22: 104.9
C3-C4-C5: 100.7
C4-C5-S6: 117.5
C4-C5-C7: 103.4
S6-C5-C7: 114.6
C5-C7-N8: 110.1
C5-C7-C22: 105.5
N8-C7-C22: 114.7
C7-N8-C9: 118.2
N8-C9-O10: 122.3
N8-C9-N11: 114.1